**Conformers, computed (gas phase, atoms numbered as in the SMILES, hydrogens last, ±0.1 kcal/mol)**

N/C=C(\O)CC(F)F

conformer: shape, ΔE (kcal/mol)
1: H9-N1-C2-C3 -118°; C2-C3-O4-H12 0°; C2-C3-C5-C6 -117°; C3-C5-C6-F7 -177°, 0.00
2: H9-N1-C2-C3 -15°; C2-C3-O4-H12 -153°; C2-C3-C5-C6 113°; C3-C5-C6-F7 179°, 1.08
3: H9-N1-C2-C3 -121°; C2-C3-O4-H12 1°; C2-C3-C5-C6 11°; C3-C5-C6-F7 -70°, 1.62
4: H9-N1-C2-C3 116°; C2-C3-O4-H12 0°; C2-C3-C5-C6 101°; C3-C5-C6-F7 66°, 1.86
5: H9-N1-C2-C3 -18°; C2-C3-O4-H12 149°; C2-C3-C5-C6 -117°; C3-C5-C6-F7 -58°, 2.12

CN(C)CNc1cnsn1

1: C1-N2-C4-N5 66°; N2-C4-N5-C6 78°; C4-N5-C6-C7 -27°, 0.00
2: C1-N2-C4-N5 -64°; N2-C4-N5-C6 90°; C4-N5-C6-C7 -170°, 0.07
3: C1-N2-C4-N5 -70°; N2-C4-N5-C6 98°; C4-N5-C6-C7 -165°, 0.27
4: C1-N2-C4-N5 165°; N2-C4-N5-C6 178°; C4-N5-C6-C7 169°, 0.41
5: C1-N2-C4-N5 -62°; N2-C4-N5-C6 -79°; C4-N5-C6-C7 -34°, 0.86